Geometry, calculated (isolated molecules, Å, at the energy minimum)

**FC(F)(F)[C@H]1CCC[C@@H](/C=N\c2cccnc2)CC1, C14H17F3N2**

Rotational constants (GHz): 1.088, 0.142, 0.136

36
C14H17F3N2
H 1.3051 1.4916 -0.1699
H 0.3726 -1.6141 -5.6117
C -0.2242 2.0835 1.2154
H 1.7792 2.1502 1.9668
H -0.1642 2.0213 -0.9363
F 0.5988 4.1167 3.0618
C -0.8401 -2.7354 -2.2016
F 1.3863 2.7035 4.4778
H 0.9709 -3.8300 -4.6614
C 0.5149 2.8424 3.4700
H -0.3354 3.1550 1.0536
H -0.0788 0.2379 3.4306
N -0.0736 -3.5639 -2.9102
H -0.1687 -1.9366 0.6442
C 0.0135 -1.9018 -4.6345
N -2.0762 -0.6548 -1.8649
H -1.0851 -0.0786 -4.2698
C 1.0670 -0.6448 1.8531
C -0.7894 -1.0478 -3.8933
H 1.2919 -1.5661 2.3912
C -0.1492 -0.8928 0.9597
C 0.3474 -3.1430 -4.1051
C 0.7903 1.8715 2.3427
H -1.0548 -0.7420 1.5554
H -1.1916 -3.0965 -1.2425
C 0.2172 1.4341 -0.0989
H 1.9489 -0.4267 1.2442
F -0.7119 2.6786 3.9868
C 0.8516 0.4491 2.8967
C -1.6232 -0.0538 -0.8377
C -0.2162 -0.0270 -0.3076
C -1.2146 -1.4619 -2.6349
H 1.6535 0.4024 3.6333
H -1.2034 1.7145 1.5286
H 0.4418 -0.4663 -1.0594
H -2.3503 0.5316 -0.2726

**FC(F)(F)[C@H]1CCC[C@@H]2CCC[C@H]2C1, C11H17F3**

Rotational constants (GHz): 1.299, 0.405, 0.343

31
C11H17F3
C 1.1204 2.5631 -1.3475
F -1.2497 -3.4966 -1.5680
C -0.7273 -1.4160 1.4406
F -1.8619 -3.8545 0.4613
H 0.1763 1.2924 -2.8808
C -0.9689 -3.1953 -0.2918
H 2.6676 1.9722 0.0393
H -0.4399 -1.2071 -2.0456
H -0.5798 2.0569 1.5929
C -0.0773 1.0878 1.6611
H -2.0387 -1.4114 -0.2491
H -1.2984 -2.1312 2.0320
C 0.0228 0.5074 -0.8369
C -1.1390 -0.0003 1.8590
H -0.9841 0.9391 -0.7802
H 0.2195 3.1779 -1.2860
H -1.4279 -0.0114 2.9103
C -0.0832 -0.9976 -1.0358
H 1.4409 2.9812 0.7838
H -2.0434 0.2668 1.3072
C 1.5979 2.1821 0.0591
F 0.2336 -3.7247 -0.0211
C -1.0055 -1.7043 -0.0402
C 0.8055 0.9036 0.4320
H 0.3258 -1.5982 1.6646
H 1.8636 3.1239 -1.9117
H 0.9211 -1.4249 -0.9594
C 0.7666 1.2166 -1.9679
H 1.6810 0.6636 -2.2044
H 0.5652 1.1389 2.5433
H 1.5173 0.1001 0.6398

**FC(F)(F)[C@H]1CCC[C@H]2CCCCC[C@@H]21, C12H19F3**

Rotational constants (GHz): 0.881, 0.451, 0.329

34
C12H19F3
H 1.9065 -0.7632 -0.5892
C -0.3905 1.6528 2.1451
C 0.7600 1.1227 1.2836
H -0.7998 -3.2693 -1.8863
C -1.3741 0.5461 2.4845
H -2.4627 0.5666 0.6304
C 1.3323 0.0735 -0.9999
H 0.0022 2.0982 3.0567
H -2.5403 -0.9648 1.4854
H 0.4141 -2.7551 -0.7472
H -0.3782 1.2494 -0.5212
H -0.0526 0.3619 -2.6114
H 1.3980 -2.2903 -2.8230
H 1.5741 0.0376 -3.1369
H -0.8798 -0.1905 3.1245
C 1.7596 2.2416 1.0469
H -0.9043 2.4453 1.5934
F 2.9738 1.7909 0.6960
C 0.2251 0.4824 -0.0193
C -1.8742 -0.1397 1.2261
H -0.1065 -1.8002 -3.5640
C -1.2965 -1.4738 -0.8026
H -2.2070 0.9551 3.0576
F 1.9545 2.9818 2.1492
C 0.4790 -1.7278 -2.6449
H -1.7733 -0.8024 -1.5237
C 0.8218 -0.2603 -2.4052
H -0.1468 -1.3709 0.9832
H -2.0988 -2.0919 -0.3935
H 1.3096 0.3646 1.8509
F 1.3569 3.0860 0.0850
C -0.7256 -0.6675 0.3681
H 2.0313 0.8981 -1.0988
C -0.2881 -2.3868 -1.4995

**FC(F)(F)[C@H]1CCC[C@H]2CCSC[C@@H]21, C10H15F3S**

Rotational constants (GHz): 0.871, 0.479, 0.338

29
C10H15F3S
C 0.2336 0.3471 0.4861
S 1.4850 2.8312 0.2212
H 0.8716 3.5585 -1.9288
H -0.5544 0.8640 1.0437
H -1.8104 -1.3347 1.3477
H 1.0864 -1.6405 0.4492
C -1.4044 -1.8256 -0.7075
H 1.8099 1.1253 1.7678
H -2.2729 0.1377 -0.7348
H 2.3619 0.6023 0.1831
H 1.8180 2.0734 -2.0240
H -0.5688 1.6640 -2.6373
C -0.2757 1.7551 -1.5874
C -0.1570 0.3486 -1.0030
H -2.3603 -2.3298 -0.8509
H -0.6583 -2.3928 -1.2716
C 1.0016 2.5688 -1.4938
C -1.0310 -1.8346 0.7658
H -0.9604 -2.8567 1.1321
H 0.6412 -0.1767 -1.5472
C 1.5458 1.0993 0.7145
F 0.4774 -2.4401 2.9469
C 0.6867 -1.2101 2.4570
H -1.0777 2.2906 -1.0728
H -1.6953 -0.4003 -2.3029
C -1.4636 -0.4035 -1.2360
F 1.9865 -0.9483 2.6658
C 0.2982 -1.1099 0.9932
F -0.0137 -0.3624 3.2239

**FC(F)(F)[C@H]1CCC[C@@H]2CCSC[C@H]21, C10H15F3S**

Rotational constants (GHz): 0.945, 0.482, 0.374

29
C10H15F3S
H -1.0510 1.6204 2.1308
H -0.6373 -1.3291 -0.1481
C -3.0453 0.0450 -0.5039
C -0.5268 -0.3790 -0.6801
H -3.2109 -0.8714 0.0663
C 1.1961 0.5610 0.9916
H 2.2947 1.3408 -0.6506
H -1.4958 -0.0669 1.9100
H -2.0166 -0.9074 -2.1232
F 2.5741 -0.7176 2.4260
H 0.3655 -1.3414 -2.3840
C -1.3150 0.8715 1.3847
C 2.2684 0.4029 -0.0907
H 0.6317 0.3912 -2.3071
F 0.6302 -0.1934 3.1658
C 1.3018 -0.5219 2.0516
C 0.5995 -0.5217 -1.7020
S -2.8659 1.4221 0.6476
C -0.2015 0.7150 0.3506
H 3.2477 0.2782 0.3671
H 1.4042 1.4777 1.5499
C 1.9617 -0.7336 -1.0578
H -1.7269 0.8245 -1.9986
H -3.9470 0.2477 -1.0798
C -1.8371 -0.0933 -1.4148
H 1.9829 -1.6907 -0.5339
H -0.1480 1.6604 -0.2021
F 0.8302 -1.7153 1.6593
H 2.7361 -0.7758 -1.8245

**FC(F)(F)[C@H]1CCC[C@@H]2N[C@H]12, C7H10F3N**

Rotational constants (GHz): 2.006, 0.813, 0.696

21
C7H10F3N
C -1.1105 -0.3627 -0.3605
C -0.2807 1.1951 1.5417
H 0.9075 -0.5583 1.9283
H -0.5806 1.2808 2.5875
C 0.4932 -0.7422 -2.2121
C 0.3180 -0.7398 -0.7144
H -2.5649 -1.1154 0.8735
H -1.8180 -0.3854 -1.1789
C 1.0132 0.3993 1.4168
N -1.5832 -0.8754 0.9359
H 2.3433 -0.2772 -0.1541
H 1.3735 1.1298 -0.5678
C 1.3550 0.1675 -0.0497
F 0.2388 0.4582 -2.7547
H -2.2989 1.1689 0.6566
C -1.4003 0.5716 0.7527
H 1.8233 0.9422 1.9026
F 1.7394 -1.0772 -2.5664
H -0.1180 2.2085 1.1659
H 0.4817 -1.7711 -0.3959
F -0.3315 -1.6173 -2.8068